## Conformers (calculated, isolated molecules, atoms numbered as in the SMILES, hydrogens last, ±0.1 kcal/mol)

### CC(=O)C/C=N\OC(=O)C[N+](=O)[O-]

conformer: shape, energy above the lowest (kcal/mol)
1: C1-C2-C4-C5 -176°; C2-C4-C5-N6 179°; C5-N6-O7-C8 -180°; N6-O7-C8-O9 -179°; O7-C8-C10-N11 178°, 0.00
2: C1-C2-C4-C5 82°; C2-C4-C5-N6 -97°; C5-N6-O7-C8 -168°; N6-O7-C8-O9 5°; O7-C8-C10-N11 15°, 0.83

### CC(=O)C/C=N/OC(C)=O

1: C1-C2-C4-C5 -169°; C2-C4-C5-N6 126°; C5-N6-O7-C8 179°; N6-O7-C8-C9 -179°, 0.00
2: C1-C2-C4-C5 -167°; C2-C4-C5-N6 127°; C5-N6-O7-C8 -175°; N6-O7-C8-C9 -176°, 0.03
3: C1-C2-C4-C5 -174°; C2-C4-C5-N6 125°; C5-N6-O7-C8 178°; N6-O7-C8-C9 -1°, 0.35
4: C1-C2-C4-C5 -90°; C2-C4-C5-N6 110°; C5-N6-O7-C8 179°; N6-O7-C8-C9 -179°, 0.42
5: C1-C2-C4-C5 -86°; C2-C4-C5-N6 111°; C5-N6-O7-C8 -178°; N6-O7-C8-C9 0°, 0.91

### CC(=O)C/C=N\OC(C)=O

1: C1-C2-C4-C5 175°; C2-C4-C5-N6 179°; C5-N6-O7-C8 -179°; N6-O7-C8-C9 1°, 0.00
2: C1-C2-C4-C5 -74°; C2-C4-C5-N6 95°; C5-N6-O7-C8 177°; N6-O7-C8-C9 -2°, 1.00
3: C1-C2-C4-C5 85°; C2-C4-C5-N6 -97°; C5-N6-O7-C8 -177°; N6-O7-C8-C9 3°, 1.00
4: C1-C2-C4-C5 -79°; C2-C4-C5-N6 99°; C5-N6-O7-C8 177°; N6-O7-C8-C9 -179°, 2.05

### CC(=O)CCC(=O)O/N=C/B(O)O

1: C1-C2-C4-C5 155°; C2-C4-C5-C6 -67°; C4-C5-C6-O7 -6°; C5-C6-O8-N9 179°; C6-O8-N9-C10 179°, 0.00
2: C1-C2-C4-C5 -178°; C2-C4-C5-C6 -179°; C4-C5-C6-O7 3°; C5-C6-O8-N9 -179°; C6-O8-N9-C10 -179°, 0.95
3: C1-C2-C4-C5 -175°; C2-C4-C5-C6 59°; C4-C5-C6-O7 -155°; C5-C6-O8-N9 -179°; C6-O8-N9-C10 -179°, 2.09
4: C1-C2-C4-C5 -47°; C2-C4-C5-C6 -57°; C4-C5-C6-O7 111°; C5-C6-O8-N9 179°; C6-O8-N9-C10 -173°, 6.76

### CC(=O)CCC(=O)O/N=C\B(O)O

1: C1-C2-C4-C5 -175°; C2-C4-C5-C6 61°; C4-C5-C6-O7 45°; C5-C6-O8-N9 -176°; C6-O8-N9-C10 -143°; hydrogen bond O13-H···O3 1.96 Å, 0.00
2: C1-C2-C4-C5 -176°; C2-C4-C5-C6 60°; C4-C5-C6-O7 44°; C5-C6-O8-N9 -179°; C6-O8-N9-C10 -143°; hydrogen bond O13-H···O3 1.97 Å, 3.05
3: C1-C2-C4-C5 87°; C2-C4-C5-C6 67°; C4-C5-C6-O7 87°; C5-C6-O8-N9 0°; C6-O8-N9-C10 174°, 4.57

### CC(=O)CCC(=O)O/N=C/c1ccc(N)cc1

1: C1-C2-C4-C5 -152°; C2-C4-C5-C6 67°; C4-C5-C6-O7 3°; C5-C6-O8-N9 -1°; C6-O8-N9-C10 177°, 0.00
2: C1-C2-C4-C5 -155°; C2-C4-C5-C6 67°; C4-C5-C6-O7 6°; C5-C6-O8-N9 -178°; C6-O8-N9-C10 -175°, 0.10
3: C1-C2-C4-C5 -158°; C2-C4-C5-C6 66°; C4-C5-C6-O7 12°; C5-C6-O8-N9 -176°; C6-O8-N9-C10 -169°, 0.10
4: C1-C2-C4-C5 177°; C2-C4-C5-C6 177°; C4-C5-C6-O7 -9°; C5-C6-O8-N9 179°; C6-O8-N9-C10 179°, 0.97